# Calculated geometry and vibrations (isolated molecules, Å, at the energy minimum)

## CC[C@@H]1CCCC[C@@H]2O[C@H](NC)C[C@]12N, C12H24N2O

39
CC[C@@H]1CCCC[C@@H]2O[C@H](NC)C[C@]12N
H -2.5417 2.7723 -0.0037
H -1.8114 1.1507 1.8189
C -1.3161 -0.2886 -1.1306
H -0.9541 2.6729 1.7268
H -3.1638 0.4354 -0.3247
H 1.4186 -1.0182 -0.8707
H -1.8267 -4.3510 -0.7974
C 0.2143 1.0028 1.1566
H 2.8167 3.0700 -1.1184
H -2.7133 1.1727 -1.8478
H 2.4799 0.7359 -1.8563
H -0.4138 0.1189 -1.5961
C 2.1958 0.7045 0.1202
N 0.2980 -1.2851 2.1742
H 4.1881 2.4434 -0.1950
C 1.5847 -0.6913 0.1557
H 2.8012 0.8990 1.0153
H 4.2149 2.3603 -1.9530
C -2.3152 0.8375 -0.8876
O 1.0548 1.5777 0.1711
C -2.0115 -3.3301 -0.4651
H -0.5329 -1.0853 2.7210
C -1.7444 2.0417 -0.1549
H -2.5758 -3.3787 0.4668
H -1.7515 -0.9745 -1.8597
C 0.2501 -0.5384 0.9120
N 3.0089 0.9391 -1.0180
H 1.0880 -0.9795 2.7304
C -1.1191 1.7311 1.2006
C 3.5722 2.2821 -1.0790
C -0.7071 -2.5716 -0.2586
H -1.8027 -1.0794 0.7982
H -0.9890 2.5223 -0.7784
H 0.6957 1.1436 2.1375
C -0.9415 -1.1012 0.1163
H 2.2364 -1.4206 0.6323
H -0.1119 -2.6152 -1.1749
H -2.6464 -2.8504 -1.2111
H -0.1287 -3.0551 0.5271

Frequencies (harmonic, cm-1): 44, 78, 96, 121, 125, 176, 183, 203, 222, 234, 259, 268, 284, 309, 322, 341, 370, 391, 429, 491, 499, 515, 544, 579, 610, 679, 734, 770, 780, 836, 842, 862, 878, 895, 930, 942, 958, 970, 999, 1019, 1026, 1052, 1057, 1070, 1088, 1110, 1116, 1133, 1143, 1158, 1167, 1173, 1191, 1208, 1228, 1248, 1275, 1282, 1290, 1299, 1310, 1331, 1344, 1357, 1359, 1380, 1388, 1392, 1393, 1403, 1405, 1411, 1418, 1428, 1461, 1482, 1484, 1489, 1493, 1499, 1500, 1502, 1511, 1512, 1513, 1535, 1651, 2927, 2976, 2982, 3010, 3021, 3021, 3025, 3029, 3032, 3038, 3061, 3067, 3070, 3071, 3088, 3091, 3092, 3110, 3112, 3124, 3126, 3468, 3528, 3558
Zero-point energy: 225.4 kcal/mol
Entropy at 298.15 K (vibrations below 60 cm^-1 counted as 60): 509.0 J/(mol K)
Rotational constants (GHz): 0.804, 0.457, 0.388

## CC[C@@H]1CCCC[C@H]2O[C@@H](NC)C[C@@]12N, C12H24N2O

39
CC[C@@H]1CCCC[C@H]2O[C@@H](NC)C[C@@]12N
H -1.0772 -1.5028 -2.4526
C -0.1331 0.5580 1.6037
H -1.9643 3.0855 0.3698
H 1.5657 1.3438 -1.0806
C -0.5156 1.1908 -1.5303
C -0.2164 -3.6819 0.6094
N 2.1693 -0.0319 0.8144
C -2.1224 2.8867 1.4328
H -1.2777 -3.4758 0.7525
C -0.0749 -1.1008 -2.6318
C 0.2830 -1.2913 -0.1042
C 0.6131 -2.4307 0.8669
C 0.8403 -1.5758 -1.5058
H 0.0630 -4.4862 1.2885
C -0.1656 0.4123 -2.7964
H -0.8095 -1.2456 -0.1788
H 1.8329 -1.1262 -1.5917
H -2.7602 3.6654 1.8443
H 2.5385 0.8923 1.0022
C 0.1679 2.0455 1.6604
N -0.8840 2.8516 2.2009
H 1.6767 -2.6664 0.7865
H -0.0854 -4.0494 -0.4079
C 0.7487 0.0601 0.4528
O 0.5050 2.4030 0.3054
H -0.9074 0.6357 -3.5654
H -0.5384 3.7918 2.3276
H -1.4247 0.7971 -1.0664
H 2.2881 -0.5734 1.6615
C 0.6283 1.2426 -0.5267
H -2.6562 1.9437 1.5346
H 0.9851 -2.6515 -1.6192
H 0.2636 -1.5299 -3.5774
H 1.0474 2.2366 2.2805
H -1.1853 0.3975 1.3643
H -0.7258 2.2273 -1.7992
H 0.4365 -2.1058 1.8956
H 0.7904 0.7888 -3.1728
H 0.0806 0.0694 2.5523

Frequencies (harmonic, cm-1): 47, 70, 99, 109, 129, 169, 186, 210, 240, 260, 263, 284, 304, 320, 332, 341, 356, 364, 403, 456, 492, 503, 519, 620, 645, 713, 758, 776, 786, 839, 846, 855, 867, 883, 918, 940, 948, 971, 989, 1003, 1030, 1043, 1047, 1073, 1084, 1089, 1121, 1128, 1132, 1143, 1155, 1161, 1205, 1210, 1224, 1228, 1255, 1272, 1287, 1299, 1302, 1327, 1329, 1346, 1360, 1365, 1375, 1391, 1393, 1403, 1412, 1417, 1419, 1427, 1458, 1483, 1490, 1491, 1497, 1500, 1502, 1504, 1513, 1515, 1520, 1538, 1656, 3003, 3012, 3017, 3022, 3024, 3026, 3030, 3034, 3035, 3037, 3061, 3063, 3068, 3070, 3077, 3080, 3097, 3109, 3115, 3120, 3130, 3491, 3554, 3576
Zero-point energy: 225.6 kcal/mol
Entropy at 298.15 K (vibrations below 60 cm^-1 counted as 60): 508.7 J/(mol K)
Rotational constants (GHz): 0.837, 0.456, 0.374

## C=C(CO/C=C/CCl)c1ccc(Cl)cc1, C12H12Cl2O

27
C=C(CO/C=C/CCl)c1ccc(Cl)cc1
H -2.0909 3.9559 -0.1440
H -2.1474 3.1179 1.4171
H -0.0894 0.3437 -3.3120
C 2.3184 -1.7840 1.9244
H -1.2073 1.8264 -1.2277
C 2.6406 -0.6110 1.2562
O -2.1051 -0.5018 -0.0654
C 0.5179 -0.0033 -2.4864
H -2.0235 -0.1256 -2.1007
C -1.6422 3.1717 0.4576
H 3.4839 -0.0198 1.5801
C -2.0592 0.7660 0.3969
H -0.4208 -2.7130 0.1950
H 2.0796 0.7240 -0.3181
Cl 0.0361 3.7487 0.8007
C -1.6239 1.8614 -0.2330
C -1.5356 -0.7451 -1.3443
C 1.8558 -0.2064 0.1852
H 0.9799 -3.4481 2.0868
C 0.4396 -2.1235 0.4789
C 1.2191 -2.5440 1.5476
C 0.7583 -0.9631 -0.2305
H -1.7781 -1.7867 -1.5494
H -2.4453 0.8137 1.4066
Cl 3.2914 -2.2990 3.2599
H 1.5905 0.0773 -2.5873
C -0.0426 -0.5322 -1.3941

Frequencies (harmonic, cm-1): 13, 29, 52, 56, 91, 137, 143, 181, 216, 255, 292, 310, 329, 368, 404, 413, 432, 483, 500, 591, 609, 641, 664, 708, 713, 751, 779, 826, 836, 850, 895, 924, 946, 963, 967, 980, 1003, 1034, 1034, 1117, 1123, 1127, 1138, 1185, 1201, 1240, 1282, 1292, 1299, 1326, 1332, 1351, 1376, 1392, 1428, 1454, 1494, 1500, 1533, 1611, 1644, 1683, 1705, 3038, 3093, 3101, 3145, 3154, 3191, 3192, 3193, 3215, 3216, 3220, 3238
Zero-point energy: 131.9 kcal/mol
Entropy at 298.15 K (vibrations below 60 cm^-1 counted as 60): 514.4 J/(mol K)
Rotational constants (GHz): 0.620, 0.271, 0.224

## NC/C=N\OC(=O)CF, C4H7FN2O2

16
NC/C=N\OC(=O)CF
O 1.1868 1.7964 2.3547
H -1.3431 -0.9164 -1.5039
C -1.0168 2.2955 1.5318
H 0.7424 -2.1402 0.0372
F -0.9922 3.3025 2.4566
N 0.5807 -2.5030 -2.0100
H 0.7950 -2.0393 -2.8825
C -0.5149 -0.6970 -0.8411
N -0.7042 0.3036 -0.0757
C 0.6981 -1.5726 -0.8934
C 0.2938 1.5384 1.6113
H -1.8505 1.6289 1.7405
H -1.1496 2.7168 0.5379
O 0.4352 0.4809 0.7553
H 1.5904 -0.9414 -0.9085
H 1.2488 -3.2533 -1.9102

Frequencies (harmonic, cm-1): 33, 68, 110, 136, 155, 213, 217, 306, 365, 476, 520, 544, 571, 758, 819, 849, 871, 970, 972, 1039, 1070, 1115, 1131, 1184, 1215, 1278, 1305, 1337, 1416, 1421, 1478, 1486, 1671, 1704, 1864, 3028, 3081, 3089, 3144, 3182, 3519, 3605
Zero-point energy: 76.2 kcal/mol
Entropy at 298.15 K (vibrations below 60 cm^-1 counted as 60): 409.4 J/(mol K)
Rotational constants (GHz): 5.272, 0.651, 0.585

## CC(=O)CC=C=C[Si](C)(C)C, C9H16OSi

27
CC(=O)CC=C=C[Si](C)(C)C
C 1.6369 -0.1000 0.9095
Si 0.2364 -0.1613 2.1356
H -0.6643 1.2449 -4.8831
H 2.5964 -0.0351 1.4250
H 1.3753 -1.4729 3.9011
C -1.2539 -0.9725 -1.3511
H -0.3749 -1.6487 4.0225
C 0.0260 -0.0330 -3.3028
C 0.2336 1.0925 -4.2841
H 1.0788 0.8701 -4.9273
H -2.3263 -0.3063 1.6998
H -1.1752 -2.0072 -1.6602
C -1.2045 0.0775 -2.4194
C 0.1339 1.4352 3.1004
C -1.3564 -0.6900 -0.0769
H -1.2392 1.0778 -1.9842
H 1.6503 -0.9867 0.2753
H 0.5139 -2.5345 2.7839
H -0.0038 2.2888 2.4358
H 1.0460 1.6008 3.6761
C -1.3653 -0.3947 1.1985
H -0.7021 1.4183 3.8012
H 1.5473 0.7694 0.2568
H 0.4196 2.0196 -3.7409
H -2.0738 0.0056 -3.0823
C 0.4581 -1.5871 3.3209
O 0.7871 -0.9703 -3.2300

Frequencies (harmonic, cm-1): 13, 18, 29, 75, 99, 108, 144, 157, 162, 171, 186, 196, 219, 232, 255, 315, 362, 462, 465, 560, 587, 615, 665, 677, 694, 704, 714, 774, 785, 831, 851, 862, 868, 879, 880, 946, 1019, 1073, 1126, 1186, 1214, 1236, 1287, 1289, 1296, 1335, 1395, 1424, 1455, 1457, 1458, 1460, 1468, 1470, 1475, 1476, 1487, 1778, 2002, 3016, 3026, 3027, 3029, 3044, 3078, 3108, 3109, 3110, 3113, 3114, 3114, 3115, 3118, 3164, 3170
Zero-point energy: 139.9 kcal/mol
Entropy at 298.15 K (vibrations below 60 cm^-1 counted as 60): 528.4 J/(mol K)
Rotational constants (GHz): 1.767, 0.390, 0.380

## NCC[P@@H]Cc1ccccc1, C9H14NP

25
NCC[P@@H]Cc1ccccc1
P 0.1336 -1.1893 2.0728
C -2.2365 -1.7392 0.6879
H 1.8419 1.6012 1.4756
C 1.3831 2.6983 -0.3066
H -1.9390 -3.0726 -0.8397
C 0.6934 1.3916 -2.1998
H -2.0487 -0.2081 2.1785
H -1.3062 0.2112 0.6403
C -1.4645 -0.6076 1.3470
N -1.4816 -2.2573 -0.4541
H 0.4350 0.0188 2.7451
C 0.8340 0.2307 -1.4439
C 1.2444 0.2865 -0.1122
H -3.2382 -1.3866 0.4177
H 1.6055 3.6568 0.1415
H -2.3599 -2.5545 1.4017
C 0.9654 2.6302 -1.6328
C 1.3712 -0.9650 0.7040
C 1.5190 1.5380 0.4443
H 0.3788 1.3257 -3.2321
H -1.4622 -1.5604 -1.1886
H 1.2889 -1.8440 0.0675
H 0.6377 -0.7344 -1.8929
H 2.3457 -1.0029 1.1960
H 0.8593 3.5329 -2.2173

Frequencies (harmonic, cm-1): 25, 67, 72, 123, 127, 202, 248, 282, 313, 336, 414, 449, 478, 560, 627, 651, 682, 708, 724, 769, 799, 828, 855, 864, 891, 932, 949, 967, 989, 1004, 1018, 1030, 1050, 1080, 1096, 1125, 1169, 1180, 1198, 1222, 1246, 1260, 1305, 1332, 1344, 1360, 1426, 1456, 1459, 1488, 1519, 1531, 1630, 1651, 1656, 2389, 2988, 3030, 3045, 3071, 3087, 3118, 3170, 3173, 3186, 3194, 3206, 3494, 3583
Zero-point energy: 133.7 kcal/mol
Entropy at 298.15 K (vibrations below 60 cm^-1 counted as 60): 443.5 J/(mol K)
Rotational constants (GHz): 1.548, 0.627, 0.533